Electron affinities of radicals, computed (isolated molecules, 298.15 K, machine-learned potential, ±0.02 eV)

| radical | anion | electron affinity (eV) |
| --- | --- | --- |
| CP(C)(=O)CC(O)[CH]C(=O)O | CP(C)(=O)CC(O)[CH-]C(=O)O | 2.389 |
| COP(=O)(OC)OCC([O])CC(C)C | COP(=O)(OC)OCC([O-])CC(C)C | 2.548 |
| COP(=O)(OC)OCC([O])CC(C)(C)C | COP(=O)(OC)OCC([O-])CC(C)(C)C | 2.723 |
| COP(=O)(OC)OCC([O])CF | COP(=O)(OC)OCC([O-])CF | 2.932 |
| CP(C)(=O)CC([O])CC(F)(F)F | CP(C)(=O)CC([O-])CC(F)(F)F | 3.083 |
| COP(=O)(CC([O])C[N+](=O)[O-])OC | COP(=O)(CC([O-])C[N+](=O)[O-])OC | 3.209 |
| CP(C)(=O)CC(O)CC([O])=O | CP(C)(=O)CC(O)CC(=O)[O-] | 4.110 |